## Electron affinities of radicals (computed, isolated molecules, 298.15 K, machine-learned potential, ±0.02 eV)

radical,anion,electron affinity (eV)
CN(C)N1CC(C2CC2)[CH]C1=O,CN(C)N1CC(C2CC2)[CH-]C1=O,1.724
CN(C)N1C[C](C=O)CC1=O,CN(C)N1C[C-](C=O)CC1=O,2.048
CN(C)N1CC(C=O)[CH]C1=O,CN(C)N1CC(C=O)[CH-]C1=O,2.168
CN(C)N1CC(C[O])CC1=O,CN(C)N1CC(C[O-])CC1=O,2.379
CN(C)N1CC(CO)[CH]C1=O,CN(C)N1CC(CO)[CH-]C1=O,1.958
CN(C)N1CC(F)[CH]C1=O,CN(C)N1CC(F)[CH-]C1=O,2.263
CN(C)N1CC([O])CC1=O,CN(C)N1CC([O-])CC1=O,2.476
CN(C)N1CC(O)[CH]C1=O,CN(C)N1CC(O)[CH-]C1=O,2.124
CN(C)N1C[C](S(C)(=O)=O)CC1=O,CN(C)N1C[C-](S(C)(=O)=O)CC1=O,2.291
[CH2]S(=O)(=O)C1CC(=O)N(N(C)C)C1,[CH2-]S(=O)(=O)C1CC(=O)N(N(C)C)C1,2.621
CN(C)N1CC(S(C)(=O)=O)[CH]C1=O,CN(C)N1CC(S(C)(=O)=O)[CH-]C1=O,2.546
CN(C)N1CC([N+](=O)[O-])[CH]C1=O,CN(C)N1CC([N+](=O)[O-])[CH-]C1=O,2.529
CN1C[C](C#N)CC1=O,CN1C[C-](C#N)CC1=O,1.708
CN1CC(C#N)[CH]C1=O,CN1CC(C#N)[CH-]C1=O,2.170
CN1C[C](C(N)=O)CC1=O,CN1C[C-](C(N)=O)CC1=O,1.763
CN1CC(C([NH])=O)CC1=O,CN1CC(C([NH-])=O)CC1=O,3.284
CN1CC(C(N)=O)[CH]C1=O,CN1CC(C(N)=O)[CH-]C1=O,2.013
CN1CC(C2CC2)[CH]C1=O,CN1CC(C2CC2)[CH-]C1=O,1.548